# Calculated bonds broken and formed (gas phase, 298.15 K, bond dissociation enthalpies in kJ/mol, ±2 kJ/mol)

Cc1cc(C(F)(F)F)n[nH]1 + F → Cc1cc(F)n[nH]1 + FC(F)F: ΔH 59.0 kJ/mol
  broken: C-C in Cc1cc(C(F)(F)F)n[nH]1 476.7, F-H in F 570.3
  formed: C-F in Cc1cc(F)n[nH]1 541.9, C-H in FC(F)F 446.1

ClCc1ccn[nH]1 + [H][H] → CCl + c1cn[nH]c1: ΔH -30.1 kJ/mol
  broken: C-C in ClCc1ccn[nH]1 450.0, H-H in [H][H] 435.4
  formed: C-H in CCl 414.8, C-H in c1cn[nH]c1 500.7